Calculated isomers of C4H8OSi (gas phase, 298.15 K, ±0.7 kJ/mol)

isomer: relative enthalpy (kJ/mol)
- O=C[C@H]1C[C@@H]1[SiH3]: 0
- O=C[C@H]1C[C@H]1[SiH3]: 3